## Computed geometry (isolated molecules, Å, at the energy minimum)

### COC(=O)CN(C)[C@@]1(C)C[C@@]1(F)SCO, C9H16FNO3S

31
C9H16FNO3S
H -0.5201 -3.0448 -1.3091
F -0.2777 -3.2065 1.8373
H 0.7653 -0.3770 -2.3584
C 1.2425 -1.4369 1.2478
H 1.1589 -2.5741 -1.6042
C -0.1412 3.7162 -0.9602
H -2.2060 -0.8945 -0.3098
C 0.7616 0.1683 -1.4091
N -0.1939 -0.3579 -0.4470
C -0.1604 -1.8737 1.5231
H -1.8823 0.5429 -1.2780
C 0.5385 1.6257 -1.7568
H 0.7610 -3.6690 -0.2810
H -0.8265 3.8727 -1.7889
H 1.9912 -2.2025 1.3925
O 0.0398 2.3136 -0.7283
H -0.5503 4.1060 -0.0361
H 1.7640 0.0987 -0.9805
C -0.4750 0.5117 2.9355
C 0.4249 -2.7936 -0.8288
C 0.2637 -1.6160 0.1014
H -1.5338 -1.0599 -1.9526
H 0.8126 4.1824 -1.1914
O 0.8216 2.1065 -2.8232
O -0.3795 1.5139 1.9680
H 0.5015 0.1751 3.2902
H 1.5390 -0.4268 1.4905
H -1.0341 0.9087 3.7812
H -0.2824 1.1013 1.0939
C -1.5266 -0.4578 -1.0372
S -1.3962 -0.9528 2.4192

Rotational constants (GHz): 0.827, 0.392, 0.303

### CS[C@@H](OC(=O)O)[C@@H](S)/C=C/[C@@]1(N)CC[C@@H]1S(N)(=O)=O, C10H18N2O5S3

38
C10H18N2O5S3
H 3.6442 -2.2499 2.0534
H -1.4039 2.8794 0.2534
H 0.6032 -4.2771 4.8685
H -0.5650 3.0785 -3.1355
H 0.2486 3.9929 -0.9906
S -1.3242 0.2907 -2.8804
H 1.1201 2.6687 -3.5070
H 1.1374 -0.7692 -0.6136
O -0.4056 -1.2671 2.3415
C 0.3468 -3.8238 3.9146
S 1.5062 -2.4724 3.6498
C -0.0299 1.7759 -0.7653
O -2.1683 -0.3312 1.3746
C 1.2057 -0.1681 0.2863
C 0.6976 1.0628 0.3312
S 3.3827 -1.5784 0.9254
H -0.6686 -3.4399 3.9605
H 0.7428 -2.7252 1.3963
N -1.4108 2.0932 -0.3852
O -1.0015 -0.0679 -4.2225
H 0.7552 1.6211 1.2629
C 0.0497 1.1893 -2.2086
H -1.5658 -1.7096 -0.4261
N -2.5938 1.3008 -2.9468
H 0.4379 -4.5680 3.1269
C -1.2886 -1.1491 1.3375
H -1.8138 1.3112 0.1286
C 1.8175 -0.8346 1.4843
O -1.0892 -2.0285 0.3627
C 0.8693 -1.8887 2.0785
C 0.6686 3.0453 -1.3227
O -1.6505 -0.7246 -1.9207
H 1.7369 3.0264 -1.1203
H 2.0151 -0.0862 2.2524
H 0.8997 0.5191 -2.3313
C 0.3352 2.5973 -2.7613
H -2.6740 1.8272 -2.0776
H -2.5668 1.8797 -3.7736

Rotational constants (GHz): 0.479, 0.159, 0.145